Calculated isomers (isolated molecules, 298.15 K, machine-learned potential, ±0.6 kcal/mol)

C5H3ClF3NO:

| isomer | ΔH relative to the lowest isomer listed (kcal/mol) |
| --- | --- |
| FC(F)(F)c1cc(CCl)no1 | 0.0 |
| FC(F)(F)c1cc(CCl)on1 | 0.7 |

C5H4N6O3S2:

| isomer | ΔH relative to the lowest isomer listed (kcal/mol) |
| --- | --- |
| NS(=O)(=O)c1nsnc1/C=N/c1nnco1 | 0.0 |
| O=CN(c1nnc[nH]1)S(=O)(=O)c1cnns1 | 6.0 |